## Conformers of CC(=O)[C@@H]1CCC[C@@H]2[C@H]3COCC[C@@H]3CC[C@@H]21, calculated (isolated molecules, atoms numbered as in the SMILES, hydrogens last, machine-learned potential, ±0.4 kJ/mol)

conformer	shape	relative energy (kJ/mol)
1	C1-C2-C4-C5 -135°	0.0
2	C1-C2-C4-C5 -177°	3.7
3	C1-C2-C4-C5 -46°	5.1
4	C1-C2-C4-C5 -87°	7.5